**Electron affinities of radicals, computed (isolated molecules, 298.15 K, from a machine-learned potential, ±0.5 kcal/mol)**

{"radical": "FC1CC[N]C1", "anion": "FC1CC[N-]C1", "electron_affinity_kcal_per_mol": 19.8}
{"radical": "FN1CCC([S])C1", "anion": "FN1CCC([S-])C1", "electron_affinity_kcal_per_mol": 55.7}
{"radical": "N#C[C]1CCN(C(=O)O)C1", "anion": "N#C[C-]1CCN(C(=O)O)C1", "electron_affinity_kcal_per_mol": 41.1}
{"radical": "N#CC1CCN(C([O])=O)C1", "anion": "N#CC1CCN(C(=O)[O-])C1", "electron_affinity_kcal_per_mol": 87.2}
{"radical": "N#C[C]1CCN(C(F)(F)F)C1", "anion": "N#C[C-]1CCN(C(F)(F)F)C1", "electron_affinity_kcal_per_mol": 39.8}